# Deprotonation enthalpies (calculated, gas phase, 298.15 K, from a machine-learned potential, ±2 kJ/mol)

## CS(=O)(=O)c1ncc(S)cn1

ion formed,atom,deprotonation enthalpy (kJ/mol)
CS(=O)(=O)c1ncc([S-])cn1,S,1324
[CH2-]S(=O)(=O)c1ncc(S)cn1,C,1515

## CS(=O)(=O)c1ncc([N+](=O)[O-])cn1

ion formed,atom,deprotonation enthalpy (kJ/mol)
[CH2-]S(=O)(=O)c1ncc([N+](=O)[O-])cn1,C,1482